# Calculated conformers of C#CN1CCCC[C@@]23CC[C@@H]2CS[C@H](O)[C@@H]13 (isolated molecules, atoms numbered as in the SMILES, hydrogens last, ±0.004 eV)

conformer,shape,energy above the lowest (eV)
1,S13-C14-O15-H34 55°,0.000
2,S13-C14-O15-H34 48°,0.024
3,S13-C14-O15-H34 -173°,0.039
4,S13-C14-O15-H34 164°,0.118